**Conformers, computed (isolated molecules, atoms numbered as in the SMILES, hydrogens last, from a machine-learned potential, ±0.004 eV)**

**N#C[C@@H](N)C(=O)NCCl**

conformer: shape | relative energy (eV)
1: C2-C3-N4-H11 46°; C2-C3-C5-O6 31°; C3-C5-N7-C8 175°; C5-N7-C8-Cl9 -91° | 0.000
2: C2-C3-N4-H11 -159°; C2-C3-C5-O6 85°; C3-C5-N7-C8 -174°; C5-N7-C8-Cl9 91° | 0.024
3: C2-C3-N4-H11 -168°; C2-C3-C5-O6 -114°; C3-C5-N7-C8 12°; C5-N7-C8-Cl9 74° | 0.129
4: C2-C3-N4-H11 -38°; C2-C3-C5-O6 -108°; C3-C5-N7-C8 9°; C5-N7-C8-Cl9 78° | 0.129
5: C2-C3-N4-H11 58°; C2-C3-C5-O6 -13°; C3-C5-N7-C8 -11°; C5-N7-C8-Cl9 -76° | 0.176

**CN(C)c1cccc(NC(=O)c2cccc(/C=N/O)c2)c1**

1: C1-N2-C4-C5 -16°; C7-C8-N9-C10 -175°; C8-N9-C10-O11 1°; N9-C10-C12-C13 -155°; C15-C16-C17-N18 177° | 0.000
2: C1-N2-C4-C5 -18°; C7-C8-N9-C10 174°; C8-N9-C10-O11 -2°; N9-C10-C12-C13 153°; C15-C16-C17-N18 -179° | 0.001
3: C1-N2-C4-C5 -18°; C7-C8-N9-C10 175°; C8-N9-C10-O11 -1°; N9-C10-C12-C13 -28°; C15-C16-C17-N18 2° | 0.009
4: C1-N2-C4-C5 164°; C7-C8-N9-C10 177°; C8-N9-C10-O11 -2°; N9-C10-C12-C13 155°; C15-C16-C17-N18 -1° | 0.021
5: C1-N2-C4-C5 -17°; C7-C8-N9-C10 174°; C8-N9-C10-O11 -1°; N9-C10-C12-C13 -29°; C15-C16-C17-N18 178° | 0.036

**CN(C)c1cccc(NC(=O)c2cccc(/C=N\O)c2)c1**

1: C1-N2-C4-C5 -163°; C7-C8-N9-C10 177°; C8-N9-C10-O11 -4°; N9-C10-C12-C13 155°; C15-C16-C17-N18 -174° | 0.000
2: C1-N2-C4-C5 17°; C7-C8-N9-C10 173°; C8-N9-C10-O11 0°; N9-C10-C12-C13 -27°; C15-C16-C17-N18 0° | 0.022
3: C1-N2-C4-C5 165°; C7-C8-N9-C10 171°; C8-N9-C10-O11 0°; N9-C10-C12-C13 -32°; C15-C16-C17-N18 177° | 0.050
4: C1-N2-C4-C5 20°; C7-C8-N9-C10 -13°; C8-N9-C10-O11 0°; N9-C10-C12-C13 -28°; C15-C16-C17-N18 3° | 0.067

**CC(=O)Oc1cccc(OCN)c1**

1: C1-C2-O4-C5 -180°; C2-O4-C5-C6 126°; C8-C9-O10-C11 -168°; C9-O10-C11-N12 67°; O10-C11-N12-H22 58° | 0.000
2: C1-C2-O4-C5 179°; C2-O4-C5-C6 -125°; C8-C9-O10-C11 178°; C9-O10-C11-N12 -178°; O10-C11-N12-H22 60° | 0.032
3: C1-C2-O4-C5 -179°; C2-O4-C5-C6 -68°; C8-C9-O10-C11 1°; C9-O10-C11-N12 179°; O10-C11-N12-H22 -60° | 0.043
4: C1-C2-O4-C5 -179°; C2-O4-C5-C6 65°; C8-C9-O10-C11 -7°; C9-O10-C11-N12 -72°; O10-C11-N12-H22 -58° | 0.045
5: C1-C2-O4-C5 -178°; C2-O4-C5-C6 122°; C8-C9-O10-C11 -1°; C9-O10-C11-N12 -180°; O10-C11-N12-H22 -60° | 0.046

**CC(=O)[C@@H]1CCCC[C@@H](COc2ccncc2P(C)C)N1**

1: C1-C2-C4-C5 -53°; C8-C9-C10-O11 177°; C9-C10-O11-C12 -169°; C10-O11-C12-C13 -14°; C16-C17-P18-C19 -12° | 0.000
2: C1-C2-C4-C5 -57°; C8-C9-C10-O11 69°; C9-C10-O11-C12 175°; C10-O11-C12-C13 10°; C16-C17-P18-C19 114° | 0.041
3: C1-C2-C4-C5 171°; C8-C9-C10-O11 63°; C9-C10-O11-C12 165°; C10-O11-C12-C13 12°; C16-C17-P18-C19 8° | 0.097
4: C1-C2-C4-C5 168°; C8-C9-C10-O11 -179°; C9-C10-O11-C12 70°; C10-O11-C12-C13 23°; C16-C17-P18-C19 113° | 0.136
5: C1-C2-C4-C5 -47°; C8-C9-C10-O11 -60°; C9-C10-O11-C12 177°; C10-O11-C12-C13 5°; C16-C17-P18-C19 11°; hydrogen bond N21-H···O3 2.13 Å | 0.163

**CC(=O)[C@@H]1CCCC[C@H](COc2ccncc2P(C)C)N1**

1: C1-C2-C4-C5 90°; C8-C9-C10-O11 178°; C9-C10-O11-C12 165°; C10-O11-C12-C13 30°; C16-C17-P18-C19 11° | 0.000
2: C1-C2-C4-C5 -52°; C8-C9-C10-O11 65°; C9-C10-O11-C12 77°; C10-O11-C12-C13 7°; C16-C17-P18-C19 13°; hydrogen bond N21-H···O3 2.07 Å | 0.023
3: C1-C2-C4-C5 -53°; C8-C9-C10-O11 -175°; C9-C10-O11-C12 -75°; C10-O11-C12-C13 -10°; C16-C17-P18-C19 -11°; hydrogen bond N21-H···O3 2.10 Å | 0.064
4: C1-C2-C4-C5 -90°; C8-C9-C10-O11 62°; C9-C10-O11-C12 77°; C10-O11-C12-C13 8°; C16-C17-P18-C19 114° | 0.172
5: C1-C2-C4-C5 62°; C8-C9-C10-O11 70°; C9-C10-O11-C12 177°; C10-O11-C12-C13 4°; C16-C17-P18-C19 127° | 0.192